Computed effects of one substituent (gas phase):

Length of the C-S bond

| substituent | molecule | length of the C-S bond (Å) |
| --- | --- | --- |
| bromo | O=C(O)CS(=O)(=O)NCBr | 1.781 |
| methoxy | COCNS(=O)(=O)CC(=O)O | 1.782 |
| nitro | O=C(O)CS(=O)(=O)NC[N+](=O)[O-] | 1.785 |
| hydroxymethyl | O=C(O)CS(=O)(=O)NCCO | 1.787 |
| benzyl | O=C(O)CS(=O)(=O)NCCc1ccccc1 | 1.793 |

Length of the C=O bond

| substituent | molecule | length of the C=O bond (Å) |
| --- | --- | --- |
| formyl | CC(=O)CNC(=O)NC=O | 1.214 |
| H | CC(=O)CNC(N)=O | 1.216 |
| aminomethyl | CC(=O)CNC(=O)NCN | 1.219 |
| tert-butyl | CC(=O)CNC(=O)NC(C)(C)C | 1.221 |
| hydroxymethyl | CC(=O)CNC(=O)NCO | 1.223 |

Length of the C=S bond

| substituent | molecule | length of the C=S bond (Å) |
| --- | --- | --- |
| carboxy | NCNC(=S)NC(=O)O | 1.660 |
| H | NCNC(N)=S | 1.661 |
| methoxycarbonyl | COC(=O)NC(=S)NCN | 1.661 |
| mercapto | NCNC(=S)NS | 1.664 |
| 2-oxopropyl | CC(=O)CNC(=S)NCN | 1.668 |